## Calculated proton affinities of CSN1CCC(C2CC2)C1 (gas phase, 298.15 K, ±2 kJ/mol)

| ion formed | atom | proton affinity (kJ/mol) |
| --- | --- | --- |
| CS[NH+]1CCC(C2CC2)C1 | N | 941 |
| C[SH+]N1CCC(C2CC2)C1 | S | 876 |